# Calculated proton affinities of COC(=O)C(N)C(C)C (isolated molecules, 298.15 K, machine-learned potential, ±2 kJ/mol)

ion formed: atom; proton affinity (kJ/mol)
COC(=O)C([NH3+])C(C)C: N; 930.0
COC(=[OH+])C(N)C(C)C: O; 890.7